# Isomers of C5H5Cl, computed (gas phase, 298.15 K, machine-learned potential, ±0.16 kcal/mol)

isomer: enthalpy above the lowest of these (kcal/mol)
C#C/C=C\CCl: 0.0
C#C/C=C/CCl: 0.4